**Conformers (calculated, isolated molecules, atoms numbered as in the SMILES, hydrogens last, ±0.1 kcal/mol)**

C=CCCc1cccc(CCO)c1:

| conformer | shape | relative energy (kcal/mol) |
| --- | --- | --- |
| 1 | C1-C2-C3-C4 -117°; C2-C3-C4-C5 -63°; C3-C4-C5-C6 -78°; C8-C9-C10-C11 -96°; C9-C10-C11-O12 62° | 0.00 |
| 2 | C1-C2-C3-C4 -118°; C2-C3-C4-C5 -179°; C3-C4-C5-C6 -90°; C8-C9-C10-C11 94°; C9-C10-C11-O12 -62° | 0.01 |
| 3 | C1-C2-C3-C4 116°; C2-C3-C4-C5 179°; C3-C4-C5-C6 79°; C8-C9-C10-C11 -83°; C9-C10-C11-O12 -62° | 0.04 |
| 4 | C1-C2-C3-C4 117°; C2-C3-C4-C5 -64°; C3-C4-C5-C6 103°; C8-C9-C10-C11 -93°; C9-C10-C11-O12 62° | 0.05 |
| 5 | C1-C2-C3-C4 -118°; C2-C3-C4-C5 -64°; C3-C4-C5-C6 100°; C8-C9-C10-C11 -94°; C9-C10-C11-O12 62° | 0.08 |

C=C[C@H]1CCC[C@@H](C2CC2)O1:

| conformer | shape | relative energy (kcal/mol) |
| --- | --- | --- |
| 1 | C1-C2-C3-C4 -121°; C6-C7-C8-C9 -156°; C2 on C3 equatorial; C8 on C7 equatorial | 0.00 |
| 2 | C1-C2-C3-C4 -119°; C6-C7-C8-C9 156°; C2 on C3 equatorial; C8 on C7 equatorial | 0.05 |
| 3 | C1-C2-C3-C4 110°; C6-C7-C8-C9 -156°; C2 on C3 equatorial; C8 on C7 equatorial | 0.41 |
| 4 | C1-C2-C3-C4 11°; C6-C7-C8-C9 -86°; C2 on C3 equatorial; C8 on C7 equatorial | 0.79 |
| 5 | C1-C2-C3-C4 9°; C6-C7-C8-C9 84°; C2 on C3 equatorial; C8 on C7 equatorial | 0.92 |